Electron affinities of radicals, calculated (gas phase, 298.15 K, from a machine-learned potential, ±0.019 eV)

radical         anion            electron affinity (eV)
CC[N]CCN        CC[N-]CCN        0.979
CCNCC[NH]       CCNCC[NH-]       0.999
CC[N]C(=O)NC=O  CC[N-]C(=O)NC=O  3.226
CCNC(=O)[N]C=O  CCNC(=O)[N-]C=O  3.672